Computed isomers (gas phase, 298.15 K):

C11H13NO4 (±0.3 kcal/mol):

isomer,relative enthalpy (kcal/mol)
COc1ccc(N[C@H](C(=O)O)[C@@H]2CO2)cc1,0.0
COc1ccc(N[C@H](C(=O)O)[C@H]2CO2)cc1,0.2

C7H11NO2 (±0.2 kcal/mol):

isomer,relative enthalpy (kcal/mol)
CO/C=C/C=C/NC(C)=O,0.0
CO/C=C/C=C\NC(C)=O,0.3
CO/C=C\C=C/NC(C)=O,0.6
CO/C=C\C=C\NC(C)=O,0.7

C9H16O2 (±0.2 kcal/mol):

isomer,relative enthalpy (kcal/mol)
CC(C)(C)CC(=O)/C=C/CO,0.0
CC(C)(C)CC(=O)/C=C\CO,0.5

C6H12BrN3O (±0.5 kcal/mol):

isomer,relative enthalpy (kcal/mol)
NN[C@]1(Br)CC[C@H](C(N)=O)C1,0.0
CC(=O)NN1CCN(Br)CC1,37.2

C13H19Br (±0.6 kcal/mol):

isomer,relative enthalpy (kcal/mol)
Cc1ccc(C[C@H](Br)C(C)(C)C)cc1,0.0
CC(C)(C)[C@H](Br)CCc1ccccc1,0.9
Cc1ccc([C@H](Br)CCC(C)C)cc1,1.6
CC(C)CC[C@H](Br)Cc1ccccc1,2.4
CC(C)[C@H](Br)CCCc1ccccc1,2.7

C10H17NO (±0.2 kcal/mol):

isomer,relative enthalpy (kcal/mol)
C=C[C@H](N/C=C\COC)C(=C)C,0.0
C=C[C@H](N/C=C/COC)C(=C)C,1.3

C9H19NOSi (±0.2 kcal/mol):

isomer,relative enthalpy (kcal/mol)
C[Si](C)(C)C/C(=N\O)C1CCC1,0.0
C[Si](C)(C)C/C(=N/O)C1CCC1,2.6

C6H12N2O2 (±0.2 kcal/mol):

isomer,relative enthalpy (kcal/mol)
O/N=C\NC1CCOCC1,0.0
O/N=C/NC1CCOCC1,2.6